Computed tautomers (gas phase, 298.15 K, from a machine-learned potential, ±0.6 kcal/mol):

tautomer A: tautomer B, ΔH (A to B) (kcal/mol), ΔG (A to B) (kcal/mol), B at equilibrium (%)
O=C1CC(c2ccccc2)CCN1O: OC1=CC(c2ccccc2)CCN1O, 22.1, 22.3, <1
O=C(Cc1ccco1)N=CC1CO1: OC(=Cc1ccco1)N=CC1CO1, 4.8, 5.7, <1
CC(=O)CSc1cc(CN)ccn1: C=C(O)CSc1cc(CN)ccn1, 7.8, 8.8, <1
CC(=O)CSc1cc(CN)ccn1: CC(O)=CSc1cc(CN)ccn1, 6.9, 7.5, <1
COC(=O)C1CC(C(C)C)CCC1=O: COC(O)=C1CC(C(C)C)CC=C1O, 28.1, 28.0, <1
COC(=O)C1CC(C(C)C)CCC1=O: COC(=O)C1=C(O)CCC(C(C)C)C1, -3.3, -2.5, 99
COC(=O)C1CC(C(C)C)CCC1=O: COC(=O)C1CC(C(C)C)CC=C1O, 8.2, 8.8, <1